**Enthalpies of homolysis (calculated, gas phase, 298.15 K, ±0.019 eV)**

Cc1ccc(CN=C=O)cc1

bond: radicals formed, enthalpy of homolysis (eV)
C-H: Cc1c[c]c(CN=C=O)cc1 + [H] (hydrogen atom), 4.893
C-H: Cc1[c]cc(CN=C=O)cc1 + [H] (hydrogen atom), 4.888
C-C: [CH3] (methyl radical) + O=C=NCc1cc[c]cc1, 4.497
C-C: Cc1cc[c]cc1 + [CH2]N=C=O, 4.184
C-H: [CH2]c1ccc(CN=C=O)cc1 + [H] (hydrogen atom), 3.887
C-H: Cc1ccc([CH]N=C=O)cc1 + [H] (hydrogen atom), 3.542
C-N: [CH2]c1ccc(C)cc1 + [N]=C=O, 3.412

N#CCN=C=O

C-C: [C]#N + [CH2]N=C=O, 4.686
C-H: N#C[CH]N=C=O + [H] (hydrogen atom), 3.721
C-N: [CH2]C#N + [N]=C=O, 3.395

NC(=O)CN=C=O

N-H: [NH]C(=O)CN=C=O + [H] (hydrogen atom), 4.951
C-N: [NH2] (amino radical) + O=[C]CN=C=O, 4.330
C-N: [CH2]C(N)=O + [N]=C=O, 3.811
C-H: NC(=O)[CH]N=C=O + [H] (hydrogen atom), 3.721
C-C: N[C]=O + [CH2]N=C=O, 3.507

NCCN=C=O

N-H: [NH]CCN=C=O + [H] (hydrogen atom), 4.395
C-N: [CH2]CN + [N]=C=O, 4.055
C-H: NC[CH]N=C=O + [H] (hydrogen atom), 4.020
C-H: N[CH]CN=C=O + [H] (hydrogen atom), 4.009
C-N: [NH2] (amino radical) + [CH2]CN=C=O, 3.815
C-C: [CH2]N + [CH2]N=C=O, 3.386

NCN=C=O

N-H: [NH]CN=C=O + [H] (hydrogen atom), 4.451
C-H: N[CH]N=C=O + [H] (hydrogen atom), 3.909
C-N: [CH2]N + [N]=C=O, 3.783
C-N: [NH2] (amino radical) + [CH2]N=C=O, 3.582

O=C=NCC1CO1

C-H: O=C=NCC1[CH]O1 + [H] (hydrogen atom), 4.535
C-H: O=C=NC[C]1CO1 + [H] (hydrogen atom), 4.473
C-H: O=C=N[CH]C1CO1 + [H] (hydrogen atom), 3.928
C-C: [CH2]N=C=O + [CH]1CO1, 3.911
C-N: [N]=C=O + [CH2]C1CO1, 3.874